## Calculated reaction enthalpies from bond strengths (gas phase, 298.15 K, bond dissociation enthalpies in kJ/mol, ±2 kJ/mol)

O=[N+]([O-])C1C=CCC1 + O → O=[N+]([O-])C1CCC=C1O + [H][H]
Broken: C-H in O=[N+]([O-])C1C=CCC1 485.6, O-H in O 496.4
Formed: C-O in O=[N+]([O-])C1CCC=C1O 483.5, H-H in [H][H] 435.4
ΔH = 982.0 - 918.9 = 63.1 kJ/mol

OC1=CCCC1 + CCl → CC1CCC=C1O + Cl
Broken: C-H in OC1=CCCC1 358.5, C-Cl in CCl 349.7
Formed: C-C in CC1CCC=C1O 316.3, H-Cl in Cl 431.1
ΔH = 708.2 - 747.4 = -39.2 kJ/mol